Geometry (calculated, gas phase, Å, at the energy minimum)

O[C@H](C1CC1)[C@@H](O)C[C@H]1CO1, C8H14O3:

Rotational constants (GHz): 2.204, 0.602, 0.539

25
O[C@H](C1CC1)[C@@H](O)C[C@H]1CO1
O -2.299 -0.516 0.163
C -1.104 -0.051 0.763
C -1.078 1.442 0.686
C -1.753 2.226 1.770
C -0.252 2.196 1.693
C 0.103 -0.727 0.116
O -0.118 -2.119 0.304
C 0.257 -0.378 -1.357
C 1.409 -1.045 -2.059
C 2.633 -1.485 -1.393
O 1.636 -2.442 -1.788
H -2.210 -1.474 0.121
H -1.083 -0.342 1.822
H -1.139 1.856 -0.311
H -2.256 3.140 1.493
H -2.228 1.663 2.559
H 0.260 3.087 1.367
H 0.274 1.616 2.437
H 0.995 -0.408 0.668
H 0.444 -2.590 -0.326
H -0.670 -0.631 -1.876
H 0.398 0.701 -1.457
H 1.490 -0.815 -3.116
H 2.738 -1.361 -0.323
H 3.555 -1.544 -1.955

O[C@@H]([C@H](O)C[C@H]1CO1)[C@@H]1CO1, C7H12O4:

Rotational constants (GHz): 1.396, 0.919, 0.629

23
O[C@@H]([C@H](O)C[C@H]1CO1)[C@@H]1CO1
O -0.014 -2.398 -1.291
C 0.193 -1.152 -0.630
C -1.032 -0.967 0.253
O -2.208 -1.084 -0.527
C -1.087 0.381 0.952
C -1.160 1.541 0.003
C -0.669 2.861 0.384
O 0.093 2.034 -0.501
C 1.472 -1.210 0.151
C 2.458 -0.136 0.073
O 2.634 -1.346 -0.676
H 0.755 -2.558 -1.844
H 0.251 -0.343 -1.363
H -1.011 -1.760 1.010
H -2.075 -1.842 -1.105
H -0.218 0.503 1.601
H -1.979 0.388 1.581
H -1.935 1.482 -0.752
H -0.233 2.994 1.367
H -1.092 3.746 -0.071
H 1.472 -1.869 1.013
H 2.223 0.741 -0.512
H 3.161 -0.006 0.885

O[C@@H](C[C@@H]1CO1)[C@@H](O)OC(F)(F)F, C6H9F3O4:

Rotational constants (GHz): 2.142, 0.325, 0.322

22
O[C@@H](C[C@@H]1CO1)[C@@H](O)OC(F)(F)F
O -0.715 -0.766 -1.236
C 0.001 0.122 -0.397
C -0.784 0.448 0.867
C -2.021 1.237 0.549
C -3.328 0.874 1.090
O -2.994 0.551 -0.266
C 1.300 -0.596 -0.056
O 1.071 -1.889 0.350
O 2.096 -0.559 -1.259
C 3.421 -0.529 -1.079
F 3.879 -1.544 -0.347
F 4.005 -0.567 -2.264
F 3.819 0.595 -0.458
H -1.655 -0.564 -1.152
H 0.250 1.040 -0.937
H -1.049 -0.485 1.366
H -0.159 1.030 1.548
H -1.869 2.265 0.241
H -4.096 1.627 1.190
H -3.400 0.023 1.754
H 1.842 -0.082 0.736
H 0.386 -2.230 -0.242